Computed forces (±0.009 eV/Å), one bond to hydrogen stretched or pressed. Atoms in the order of the SMILES, hydrogens last

molecule                        bond    relaxed length (Å)  length (Å)  force on H, away from its neighbour (eV/Å)  energy above the relaxed shape (eV)
CP(C)[C@H]1N[C@@H]1c1ccc(F)cc1  C6–H22  1.08                0.95        6.52                                        0.37
CC(C)COCOCc1ccc(Cl)cc1          C6–H25  1.09                1.01        3.62                                        0.14
NC(=O)[C@H]1[C@H]2C=C[C@H]21    C6–H13  1.08                1.40        -4.81                                       1.05
CC#CC[C@H](O)c1ccco1            C9–H20  1.07                0.95        6.92                                        0.39
FC(F)(F)CCC[SiH3]               C5–H10  1.08                1.41        -4.51                                       1.00
C/C=C\C=C\CC(C)=O               C5–H16  1.08                1.41        -4.64                                       1.02